Isomers of C14H15NO, computed (isolated molecules, 298.15 K, from a machine-learned potential, ±0.03 eV):

isomer: relative enthalpy (eV)
- c1coc([C@@H]2CC[C@H](c3ccncc3)C2)c1: 0.000
- C=C[C@@H](C)OC/C=C/c1ccc(C#N)cc1: 0.975
- COC/C(=C\c1ccc(C#N)cc1)C1CC1: 1.424
- C#CC/C=C\N[C@@H](C=C)Oc1ccccc1: 2.670